Electron affinities of radicals, calculated (gas phase, 298.15 K, machine-learned potential, ±3 kJ/mol):

{"radical": "[NH]CC1CCCC1c1ccccc1", "anion": "[NH-]CC1CCCC1c1ccccc1", "electron_affinity_kj_per_mol": 102}
{"radical": "CC(C)[N]c1ncc(NC(=O)NC2CCCC2)[nH]1", "anion": "CC(C)[N-]c1ncc(NC(=O)NC2CCCC2)[nH]1", "electron_affinity_kj_per_mol": 133}
{"radical": "C=Cc1nc([NH])co1", "anion": "C=Cc1nc([NH-])co1", "electron_affinity_kj_per_mol": 139}
{"radical": "CC(C)Nc1ncc([N]C(=O)NC2CCCC2)[nH]1", "anion": "CC(C)Nc1ncc([N-]C(=O)NC2CCCC2)[nH]1", "electron_affinity_kj_per_mol": 182}
{"radical": "[CH2]C(=O)Nc1ccc2cc(C(F)(F)F)oc2c1", "anion": "[CH2-]C(=O)Nc1ccc2cc(C(F)(F)F)oc2c1", "electron_affinity_kj_per_mol": 213}
{"radical": "CC(C)NC1=NC=C(NC(=O)NC2CCCC2)[N]1", "anion": "CC(C)Nc1ncc(NC(=O)NC2CCCC2)[n-]1", "electron_affinity_kj_per_mol": 231}
{"radical": "CC(C)Nc1ncc(NC(=O)[N]C2CCCC2)[nH]1", "anion": "CC(C)Nc1ncc(NC(=O)[N-]C2CCCC2)[nH]1", "electron_affinity_kj_per_mol": 251}
{"radical": "CC(=O)[N]c1ccc2cc(C(F)(F)F)oc2c1", "anion": "CC(=O)[N-]c1ccc2cc(C(F)(F)F)oc2c1", "electron_affinity_kj_per_mol": 289}
{"radical": "CC(C)C1=C[N]C([N+](=O)[O-])=N1", "anion": "CC(C)c1c[n-]c([N+](=O)[O-])n1", "electron_affinity_kj_per_mol": 347}
{"radical": "N#Cc1cnc([O])nc1", "anion": "N#Cc1cnc([O-])nc1", "electron_affinity_kj_per_mol": 393}